Enthalpies of isomers of C14H19BFN5O2 (calculated, gas phase, 298.15 K, machine-learned potential, ±0.014 eV):

isomer: enthalpy above the lowest of these (eV)
C[C@@]12C[C@@H]([C@H](Nc3cc(F)cc4nn[nH]c34)B(O)O)[C@@H]1CCN2: 0.021
C[C@@]12C[C@@H]([C@@H](Nc3cc(F)cc4nn[nH]c34)B(O)O)[C@@H]1CCN2: 0.000